Calculated reaction energies (gas phase, 298.15 K, ±4 kJ/mol)

{"reaction": "CC(C)(CS)C(N)=O + ClCl (chlorine) = CC(C)(C(N)=O)C(S)Cl + Cl (hydrogen chloride)", "type": "chlorination of a saturated carbon", "heat_of_reaction_kj_per_mol": -112, "gibbs_energy_of_reaction_kj_per_mol": -109}
{"reaction": "CC(C)(CS)C(N)=O + O (water) = CC(C)(CS)C(=O)O + N (ammonia)", "type": "hydrolysis of the C(=O)-N bond", "heat_of_reaction_kj_per_mol": 5, "gibbs_energy_of_reaction_kj_per_mol": 6}
{"reaction": "CC(C)(CS)C(N)=O + ClCl (chlorine) = CC(CS)(CCl)C(N)=O + Cl (hydrogen chloride)", "type": "chlorination of a saturated carbon", "heat_of_reaction_kj_per_mol": -112, "gibbs_energy_of_reaction_kj_per_mol": -108}
{"reaction": "CC(C)(CS)C(N)=O + C (methane) = CC(C)CS + CC(N)=O (acetamide)", "type": "exchange of groups with methane", "heat_of_reaction_kj_per_mol": 21, "gibbs_energy_of_reaction_kj_per_mol": 4}
{"reaction": "CC(C)(CS)c1ccccc1 + ClCl (chlorine) = CC(C)(CS)c1ccc(Cl)cc1 + Cl (hydrogen chloride)", "type": "chlorination of the aromatic ring", "heat_of_reaction_kj_per_mol": -123, "gibbs_energy_of_reaction_kj_per_mol": -121}
{"reaction": "CC(C)(CS)c1ccccc1 + C (methane) = CC(C)c1ccccc1 (isopropylbenzene) + CCS", "type": "exchange of groups with methane", "heat_of_reaction_kj_per_mol": 20, "gibbs_energy_of_reaction_kj_per_mol": 6}
{"reaction": "CC(C)(CS)c1ccccc1 + O[N+](=O)[O-] (nitric acid) = CC(C)(CS)c1cccc([N+](=O)[O-])c1 + O (water)", "type": "nitration of the aromatic ring with nitric acid", "heat_of_reaction_kj_per_mol": -129, "gibbs_energy_of_reaction_kj_per_mol": -123}
{"reaction": "CC(C)(CS)c1ccccc1 + ClCl (chlorine) = CC(CS)(CCl)c1ccccc1 + Cl (hydrogen chloride)", "type": "chlorination of a saturated carbon", "heat_of_reaction_kj_per_mol": -118, "gibbs_energy_of_reaction_kj_per_mol": -115}
{"reaction": "CC(C)(CS)c1ccccc1 + ClCl (chlorine) = CC(C)(c1ccccc1)C(S)Cl + Cl (hydrogen chloride)", "type": "chlorination of a saturated carbon", "heat_of_reaction_kj_per_mol": -112, "gibbs_energy_of_reaction_kj_per_mol": -109}
{"reaction": "CC(C)(CS)c1ccccc1 + O[N+](=O)[O-] (nitric acid) = CC(C)(CS)c1ccc([N+](=O)[O-])cc1 + O (water)", "type": "nitration of the aromatic ring with nitric acid", "heat_of_reaction_kj_per_mol": -129, "gibbs_energy_of_reaction_kj_per_mol": -122}
{"reaction": "CC(C)(CS)c1ccccc1 + ClCl (chlorine) = CC(C)(CS)c1cccc(Cl)c1 + Cl (hydrogen chloride)", "type": "chlorination of the aromatic ring", "heat_of_reaction_kj_per_mol": -124, "gibbs_energy_of_reaction_kj_per_mol": -122}
{"reaction": "CC(C)(CS)c1ccccc1 + C (methane) = CC (ethane) + CC(CS)c1ccccc1", "type": "exchange of groups with methane", "heat_of_reaction_kj_per_mol": 15, "gibbs_energy_of_reaction_kj_per_mol": 8}
{"reaction": "CC(C)(C[N+](=O)[O-])C(N)=O + ClCl (chlorine) = CC(C)(C(N)=O)C(Cl)[N+](=O)[O-] + Cl (hydrogen chloride)", "type": "chlorination of a saturated carbon", "heat_of_reaction_kj_per_mol": -100, "gibbs_energy_of_reaction_kj_per_mol": -98}
{"reaction": "CC(C)(C[N+](=O)[O-])C(N)=O + ClCl (chlorine) = CC(CCl)(C[N+](=O)[O-])C(N)=O + Cl (hydrogen chloride)", "type": "chlorination of a saturated carbon", "heat_of_reaction_kj_per_mol": -111, "gibbs_energy_of_reaction_kj_per_mol": -107}
{"reaction": "CC(C)(C[N+](=O)[O-])C(N)=O + C (methane) = CC(C)(C)C[N+](=O)[O-] + NC=O (formamide)", "type": "exchange of groups with methane", "heat_of_reaction_kj_per_mol": 30, "gibbs_energy_of_reaction_kj_per_mol": 18}
{"reaction": "CC(C)(C[N+](=O)[O-])C(N)=O + O (water) = CC(C)(C[N+](=O)[O-])C(=O)O + N (ammonia)", "type": "hydrolysis of the C(=O)-N bond", "heat_of_reaction_kj_per_mol": 7, "gibbs_energy_of_reaction_kj_per_mol": 6}
{"reaction": "CC(C)(C[N+](=O)[O-])C(N)=O + 3 [H][H] (hydrogen) = CC(C)(CN)C(N)=O + 2 O (water)", "type": "reduction of the nitro group with hydrogen", "heat_of_reaction_kj_per_mol": -440, "gibbs_energy_of_reaction_kj_per_mol": -426}
{"reaction": "CC(C)(Cc1ccccc1)C(N)=O + ClCl (chlorine) = CC(C)(Cc1ccccc1Cl)C(N)=O + Cl (hydrogen chloride)", "type": "chlorination of the aromatic ring", "heat_of_reaction_kj_per_mol": -125, "gibbs_energy_of_reaction_kj_per_mol": -121}
{"reaction": "CC(C)(Cc1ccccc1)C(N)=O + C (methane) = CC (ethane) + CC(Cc1ccccc1)C(N)=O", "type": "exchange of groups with methane", "heat_of_reaction_kj_per_mol": 17, "gibbs_energy_of_reaction_kj_per_mol": 9}
{"reaction": "CC(C)(Cc1ccccc1)C(N)=O + ClCl (chlorine) = CC(C)(Cc1ccc(Cl)cc1)C(N)=O + Cl (hydrogen chloride)", "type": "chlorination of the aromatic ring", "heat_of_reaction_kj_per_mol": -124, "gibbs_energy_of_reaction_kj_per_mol": -122}
{"reaction": "CC(C)(Cc1ccccc1)C(N)=O + ClCl (chlorine) = CC(CCl)(Cc1ccccc1)C(N)=O + Cl (hydrogen chloride)", "type": "chlorination of a saturated carbon", "heat_of_reaction_kj_per_mol": -114, "gibbs_energy_of_reaction_kj_per_mol": -111}
{"reaction": "CC(C)(Cc1ccccc1)C(N)=O + C (methane) = CC(C)(C)Cc1ccccc1 + NC=O (formamide)", "type": "exchange of groups with methane", "heat_of_reaction_kj_per_mol": 34, "gibbs_energy_of_reaction_kj_per_mol": 24}
{"reaction": "CC(C)(Cc1ccccc1)C(N)=O + O[N+](=O)[O-] (nitric acid) = CC(C)(Cc1ccccc1[N+](=O)[O-])C(N)=O + O (water)", "type": "nitration of the aromatic ring with nitric acid", "heat_of_reaction_kj_per_mol": -111, "gibbs_energy_of_reaction_kj_per_mol": -102}
{"reaction": "CC(C)(Cc1ccccc1)C(N)=O + O[N+](=O)[O-] (nitric acid) = CC(C)(Cc1cccc([N+](=O)[O-])c1)C(N)=O + O (water)", "type": "nitration of the aromatic ring with nitric acid", "heat_of_reaction_kj_per_mol": -131, "gibbs_energy_of_reaction_kj_per_mol": -125}
{"reaction": "CC(C)(Cc1ccccc1)C(N)=O + ClCl (chlorine) = CC(C)(C(N)=O)C(Cl)c1ccccc1 + Cl (hydrogen chloride)", "type": "chlorination of a saturated carbon", "heat_of_reaction_kj_per_mol": -120, "gibbs_energy_of_reaction_kj_per_mol": -116}
{"reaction": "CC(C)(Cc1ccccc1)CC(F)(F)F + ClCl (chlorine) = CC(C)(Cc1cccc(Cl)c1)CC(F)(F)F + Cl (hydrogen chloride)", "type": "chlorination of the aromatic ring", "heat_of_reaction_kj_per_mol": -124, "gibbs_energy_of_reaction_kj_per_mol": -121}
{"reaction": "CC(C)(Cc1ccccc1)CC(F)(F)F + O[N+](=O)[O-] (nitric acid) = CC(C)(Cc1cccc([N+](=O)[O-])c1)CC(F)(F)F + O (water)", "type": "nitration of the aromatic ring with nitric acid", "heat_of_reaction_kj_per_mol": -129, "gibbs_energy_of_reaction_kj_per_mol": -122}
{"reaction": "CC(C)(Cc1ccccc1)CC(F)(F)F + C (methane) = CC(C)Cc1ccccc1 + CCC(F)(F)F", "type": "exchange of groups with methane", "heat_of_reaction_kj_per_mol": 9, "gibbs_energy_of_reaction_kj_per_mol": -8}
{"reaction": "CC(C)(Cc1ccccc1)CC(F)(F)F + O[N+](=O)[O-] (nitric acid) = CC(C)(Cc1ccccc1[N+](=O)[O-])CC(F)(F)F + O (water)", "type": "nitration of the aromatic ring with nitric acid", "heat_of_reaction_kj_per_mol": -116, "gibbs_energy_of_reaction_kj_per_mol": -108}
{"reaction": "CC(C)(Cc1ccccc1)CC(F)(F)F + ClCl (chlorine) = CC(C)(Cc1ccccc1Cl)CC(F)(F)F + Cl (hydrogen chloride)", "type": "chlorination of the aromatic ring", "heat_of_reaction_kj_per_mol": -120, "gibbs_energy_of_reaction_kj_per_mol": -117}
{"reaction": "CC(C)(Cc1ccccc1)CC(F)(F)F + ClCl (chlorine) = CC(CCl)(Cc1ccccc1)CC(F)(F)F + Cl (hydrogen chloride)", "type": "chlorination of a saturated carbon", "heat_of_reaction_kj_per_mol": -118, "gibbs_energy_of_reaction_kj_per_mol": -115}
{"reaction": "CC(C)(Cc1ccccc1)CC(F)(F)F + ClCl (chlorine) = CC(C)(CC(F)(F)F)C(Cl)c1ccccc1 + Cl (hydrogen chloride)", "type": "chlorination of a saturated carbon", "heat_of_reaction_kj_per_mol": -117, "gibbs_energy_of_reaction_kj_per_mol": -114}
{"reaction": "CC(C)(Cc1ccccc1)C[N+](=O)[O-] + ClCl (chlorine) = CC(C)(Cc1ccccc1Cl)C[N+](=O)[O-] + Cl (hydrogen chloride)", "type": "chlorination of the aromatic ring", "heat_of_reaction_kj_per_mol": -119, "gibbs_energy_of_reaction_kj_per_mol": -116}
{"reaction": "CC(C)(Cc1ccccc1)C[N+](=O)[O-] + O[N+](=O)[O-] (nitric acid) = CC(C)(Cc1cccc([N+](=O)[O-])c1)C[N+](=O)[O-] + O (water)", "type": "nitration of the aromatic ring with nitric acid", "heat_of_reaction_kj_per_mol": -129, "gibbs_energy_of_reaction_kj_per_mol": -122}
{"reaction": "CC(C)(Cc1ccccc1)C[N+](=O)[O-] + C (methane) = CC (ethane) + CC(Cc1ccccc1)C[N+](=O)[O-]", "type": "exchange of groups with methane", "heat_of_reaction_kj_per_mol": 20, "gibbs_energy_of_reaction_kj_per_mol": 13}
{"reaction": "CC(C)(Cc1ccccc1)C[N+](=O)[O-] + ClCl (chlorine) = CC(C)(Cc1ccccc1)C(Cl)[N+](=O)[O-] + Cl (hydrogen chloride)", "type": "chlorination of a saturated carbon", "heat_of_reaction_kj_per_mol": -103, "gibbs_energy_of_reaction_kj_per_mol": -100}
{"reaction": "CC(C)(Cc1ccccc1)C[N+](=O)[O-] + O[N+](=O)[O-] (nitric acid) = CC(C)(Cc1ccc([N+](=O)[O-])cc1)C[N+](=O)[O-] + O (water)", "type": "nitration of the aromatic ring with nitric acid", "heat_of_reaction_kj_per_mol": -128, "gibbs_energy_of_reaction_kj_per_mol": -122}
{"reaction": "CC(C)(Cc1ccccc1)C[N+](=O)[O-] + ClCl (chlorine) = CC(C)(Cc1ccc(Cl)cc1)C[N+](=O)[O-] + Cl (hydrogen chloride)", "type": "chlorination of the aromatic ring", "heat_of_reaction_kj_per_mol": -123, "gibbs_energy_of_reaction_kj_per_mol": -121}
{"reaction": "CC(C)(Cc1ccccc1)C[N+](=O)[O-] + ClCl (chlorine) = CC(CCl)(Cc1ccccc1)C[N+](=O)[O-] + Cl (hydrogen chloride)", "type": "chlorination of a saturated carbon", "heat_of_reaction_kj_per_mol": -115, "gibbs_energy_of_reaction_kj_per_mol": -111}
{"reaction": "CC(C)(Cc1ccccc1)C[N+](=O)[O-] + 3 [H][H] (hydrogen) = CC(C)(CN)Cc1ccccc1 + 2 O (water)", "type": "reduction of the nitro group with hydrogen", "heat_of_reaction_kj_per_mol": -429, "gibbs_energy_of_reaction_kj_per_mol": -416}
{"reaction": "CC(C)(Cc1ccccc1)S(C)(=O)=O + O[N+](=O)[O-] (nitric acid) = CC(C)(Cc1ccc([N+](=O)[O-])cc1)S(C)(=O)=O + O (water)", "type": "nitration of the aromatic ring with nitric acid", "heat_of_reaction_kj_per_mol": -126, "gibbs_energy_of_reaction_kj_per_mol": -119}
{"reaction": "CC(C)(Cc1ccccc1)S(C)(=O)=O + ClCl (chlorine) = CC(C)(Cc1ccc(Cl)cc1)S(C)(=O)=O + Cl (hydrogen chloride)", "type": "chlorination of the aromatic ring", "heat_of_reaction_kj_per_mol": -122, "gibbs_energy_of_reaction_kj_per_mol": -120}
{"reaction": "CC(C)(Cc1ccccc1)S(C)(=O)=O + ClCl (chlorine) = CC(CCl)(Cc1ccccc1)S(C)(=O)=O + Cl (hydrogen chloride)", "type": "chlorination of a saturated carbon", "heat_of_reaction_kj_per_mol": -113, "gibbs_energy_of_reaction_kj_per_mol": -111}
{"reaction": "CC(C)(Cc1ccccc1)S(C)(=O)=O + O[N+](=O)[O-] (nitric acid) = CC(C)(Cc1cccc([N+](=O)[O-])c1)S(C)(=O)=O + O (water)", "type": "nitration of the aromatic ring with nitric acid", "heat_of_reaction_kj_per_mol": -127, "gibbs_energy_of_reaction_kj_per_mol": -120}
{"reaction": "CC(C)(Cc1ccccc1)S(C)(=O)=O + C (methane) = CC (ethane) + CC(Cc1ccccc1)S(C)(=O)=O", "type": "exchange of groups with methane", "heat_of_reaction_kj_per_mol": 19, "gibbs_energy_of_reaction_kj_per_mol": 12}
{"reaction": "CC(C)(Cc1ccccc1)S(C)(=O)=O + ClCl (chlorine) = CC(C)(Cc1ccccc1)S(=O)(=O)CCl + Cl (hydrogen chloride)", "type": "chlorination of a saturated carbon", "heat_of_reaction_kj_per_mol": -92, "gibbs_energy_of_reaction_kj_per_mol": -89}
{"reaction": "CC(C)(Cc1ccccc1)S(C)(=O)=O + ClCl (chlorine) = CC(C)(Cc1cccc(Cl)c1)S(C)(=O)=O + Cl (hydrogen chloride)", "type": "chlorination of the aromatic ring", "heat_of_reaction_kj_per_mol": -123, "gibbs_energy_of_reaction_kj_per_mol": -120}
{"reaction": "CC(C)(Cc1ccccc1)S(C)(=O)=O + C (methane) = CC(C)(C)S(C)(=O)=O + Cc1ccccc1 (toluene)", "type": "exchange of groups with methane", "heat_of_reaction_kj_per_mol": 11, "gibbs_energy_of_reaction_kj_per_mol": -6}
{"reaction": "CC(C)(Cc1ccccc1)c1ccccc1 + O[N+](=O)[O-] (nitric acid) = CC(C)(Cc1ccccc1[N+](=O)[O-])c1ccccc1 + O (water)", "type": "nitration of the aromatic ring with nitric acid", "heat_of_reaction_kj_per_mol": -119, "gibbs_energy_of_reaction_kj_per_mol": -111}
{"reaction": "CC(C)(Cc1ccccc1)c1ccccc1 + O[N+](=O)[O-] (nitric acid) = CC(C)(Cc1ccccc1)c1ccccc1[N+](=O)[O-] + O (water)", "type": "nitration of the aromatic ring with nitric acid", "heat_of_reaction_kj_per_mol": -103, "gibbs_energy_of_reaction_kj_per_mol": -95}
{"reaction": "CC(C)(Cc1ccccc1)c1ccccc1 + C (methane) = CC(C)Cc1ccccc1 + Cc1ccccc1 (toluene)", "type": "exchange of groups with methane", "heat_of_reaction_kj_per_mol": 15, "gibbs_energy_of_reaction_kj_per_mol": -4}
{"reaction": "CC(C)(Cc1ccccc1)c1ccccc1 + ClCl (chlorine) = CC(C)(c1ccccc1)C(Cl)c1ccccc1 + Cl (hydrogen chloride)", "type": "chlorination of a saturated carbon", "heat_of_reaction_kj_per_mol": -120, "gibbs_energy_of_reaction_kj_per_mol": -117}
{"reaction": "CC(C)(Cc1ccccc1)c1ccccc1 + ClCl (chlorine) = CC(C)(Cc1ccccc1)c1ccc(Cl)cc1 + Cl (hydrogen chloride)", "type": "chlorination of the aromatic ring", "heat_of_reaction_kj_per_mol": -124, "gibbs_energy_of_reaction_kj_per_mol": -121}
{"reaction": "CC(C)(Cc1ccccc1)c1ccccc1 + ClCl (chlorine) = CC(CCl)(Cc1ccccc1)c1ccccc1 + Cl (hydrogen chloride)", "type": "chlorination of a saturated carbon", "heat_of_reaction_kj_per_mol": -119, "gibbs_energy_of_reaction_kj_per_mol": -116}
{"reaction": "CC(C)(Cc1ccccc1)c1ccccc1 + ClCl (chlorine) = CC(C)(Cc1ccccc1Cl)c1ccccc1 + Cl (hydrogen chloride)", "type": "chlorination of the aromatic ring", "heat_of_reaction_kj_per_mol": -124, "gibbs_energy_of_reaction_kj_per_mol": -120}